Bond dissociation enthalpy by substituent (computed, gas phase, 298.15 K, ±2 kJ/mol):

{"substituent": "formyl", "molecule": "O=CCNC(=O)CN[N+](=O)[O-]", "product": "O=C[CH]NC(=O)CN[N+](=O)[O-] + [H]", "bond_dissociation_enthalpy_kj_per_mol": 341}
{"substituent": "carboxy", "molecule": "O=C(O)CNC(=O)CN[N+](=O)[O-]", "product": "O=C(O)[CH]NC(=O)CN[N+](=O)[O-] + [H]", "bond_dissociation_enthalpy_kj_per_mol": 357}
{"substituent": "methoxycarbonyl", "molecule": "COC(=O)CNC(=O)CN[N+](=O)[O-]", "product": "COC(=O)[CH]NC(=O)CN[N+](=O)[O-] + [H]", "bond_dissociation_enthalpy_kj_per_mol": 358}
{"substituent": "amino", "molecule": "NCNC(=O)CN[N+](=O)[O-]", "product": "N[CH]NC(=O)CN[N+](=O)[O-] + [H]", "bond_dissociation_enthalpy_kj_per_mol": 390}
{"substituent": "H", "molecule": "CNC(=O)CN[N+](=O)[O-]", "product": "[CH2]NC(=O)CN[N+](=O)[O-] + [H]", "bond_dissociation_enthalpy_kj_per_mol": 396}
{"substituent": "methylsulfonyl", "molecule": "CS(=O)(=O)CNC(=O)CN[N+](=O)[O-]", "product": "CS(=O)(=O)[CH]NC(=O)CN[N+](=O)[O-] + [H]", "bond_dissociation_enthalpy_kj_per_mol": 398}
{"substituent": "methoxy", "molecule": "COCNC(=O)CN[N+](=O)[O-]", "product": "CO[CH]NC(=O)CN[N+](=O)[O-] + [H]", "bond_dissociation_enthalpy_kj_per_mol": 400}
{"substituent": "bromo", "molecule": "O=C(CN[N+](=O)[O-])NCBr", "product": "O=C(CN[N+](=O)[O-])N[CH]Br + [H]", "bond_dissociation_enthalpy_kj_per_mol": 401}

{"substituent": "dimethylamino", "molecule": "CC(C)c1ccc2cc(N(C)C)oc2c1", "product": "CC(C)c1[c]c2oc(N(C)C)cc2cc1 + [H]", "bond_dissociation_enthalpy_kj_per_mol": 478}
{"substituent": "amino", "molecule": "CC(C)c1ccc2cc(N)oc2c1", "product": "CC(C)c1[c]c2oc(N)cc2cc1 + [H]", "bond_dissociation_enthalpy_kj_per_mol": 478}
{"substituent": "acetamido", "molecule": "CC(=O)Nc1cc2ccc(C(C)C)cc2o1", "product": "CC(=O)Nc1cc2ccc(C(C)C)[c]c2o1 + [H]", "bond_dissociation_enthalpy_kj_per_mol": 478}
{"substituent": "methyl", "molecule": "Cc1cc2ccc(C(C)C)cc2o1", "product": "Cc1cc2ccc(C(C)C)[c]c2o1 + [H]", "bond_dissociation_enthalpy_kj_per_mol": 478}
{"substituent": "hydroxy", "molecule": "CC(C)c1ccc2cc(O)oc2c1", "product": "CC(C)c1[c]c2oc(O)cc2cc1 + [H]", "bond_dissociation_enthalpy_kj_per_mol": 478}
{"substituent": "methoxy", "molecule": "COc1cc2ccc(C(C)C)cc2o1", "product": "COc1cc2ccc(C(C)C)[c]c2o1 + [H]", "bond_dissociation_enthalpy_kj_per_mol": 479}
{"substituent": "mercapto", "molecule": "CC(C)c1ccc2cc(S)oc2c1", "product": "CC(C)c1[c]c2oc(S)cc2cc1 + [H]", "bond_dissociation_enthalpy_kj_per_mol": 479}
{"substituent": "cyclopropyl", "molecule": "CC(C)c1ccc2cc(C3CC3)oc2c1", "product": "CC(C)c1[c]c2oc(C3CC3)cc2cc1 + [H]", "bond_dissociation_enthalpy_kj_per_mol": 480}
{"substituent": "bromo", "molecule": "CC(C)c1ccc2cc(Br)oc2c1", "product": "CC(C)c1[c]c2oc(Br)cc2cc1 + [H]", "bond_dissociation_enthalpy_kj_per_mol": 480}
{"substituent": "formyl", "molecule": "CC(C)c1ccc2cc(C=O)oc2c1", "product": "CC(C)c1[c]c2oc(C=O)cc2cc1 + [H]", "bond_dissociation_enthalpy_kj_per_mol": 481}
{"substituent": "carboxy", "molecule": "CC(C)c1ccc2cc(C(=O)O)oc2c1", "product": "CC(C)c1[c]c2oc(C(=O)O)cc2cc1 + [H]", "bond_dissociation_enthalpy_kj_per_mol": 481}
{"substituent": "trifluoromethyl", "molecule": "CC(C)c1ccc2cc(C(F)(F)F)oc2c1", "product": "CC(C)c1[c]c2oc(C(F)(F)F)cc2cc1 + [H]", "bond_dissociation_enthalpy_kj_per_mol": 481}

{"substituent": "dimethylamino", "molecule": "CN(C)c1ccc2nc(F)[nH]c2c1", "product": "CN(C)c1c[c]c2nc(F)[nH]c2c1 + [H]", "bond_dissociation_enthalpy_kj_per_mol": 478}
{"substituent": "methyl", "molecule": "Cc1ccc2nc(F)[nH]c2c1", "product": "Cc1c[c]c2nc(F)[nH]c2c1 + [H]", "bond_dissociation_enthalpy_kj_per_mol": 480}
{"substituent": "ethyl", "molecule": "CCc1ccc2nc(F)[nH]c2c1", "product": "CCc1c[c]c2nc(F)[nH]c2c1 + [H]", "bond_dissociation_enthalpy_kj_per_mol": 480}
{"substituent": "amino", "molecule": "Nc1ccc2nc(F)[nH]c2c1", "product": "Nc1c[c]c2nc(F)[nH]c2c1 + [H]", "bond_dissociation_enthalpy_kj_per_mol": 480}
{"substituent": "aminomethyl", "molecule": "NCc1ccc2nc(F)[nH]c2c1", "product": "NCc1c[c]c2nc(F)[nH]c2c1 + [H]", "bond_dissociation_enthalpy_kj_per_mol": 480}
{"substituent": "phenyl", "molecule": "Fc1nc2ccc(-c3ccccc3)cc2[nH]1", "product": "Fc1nc2[c]cc(-c3ccccc3)cc2[nH]1 + [H]", "bond_dissociation_enthalpy_kj_per_mol": 480}
{"substituent": "acetamido", "molecule": "CC(=O)Nc1ccc2nc(F)[nH]c2c1", "product": "CC(=O)Nc1c[c]c2nc(F)[nH]c2c1 + [H]", "bond_dissociation_enthalpy_kj_per_mol": 481}
{"substituent": "acetyl", "molecule": "CC(=O)c1ccc2nc(F)[nH]c2c1", "product": "CC(=O)c1c[c]c2nc(F)[nH]c2c1 + [H]", "bond_dissociation_enthalpy_kj_per_mol": 481}
{"substituent": "chloro", "molecule": "Fc1nc2ccc(Cl)cc2[nH]1", "product": "Fc1nc2[c]cc(Cl)cc2[nH]1 + [H]", "bond_dissociation_enthalpy_kj_per_mol": 482}
{"substituent": "methoxycarbonyl", "molecule": "COC(=O)c1ccc2nc(F)[nH]c2c1", "product": "COC(=O)c1c[c]c2nc(F)[nH]c2c1 + [H]", "bond_dissociation_enthalpy_kj_per_mol": 482}
{"substituent": "cyano", "molecule": "N#Cc1ccc2nc(F)[nH]c2c1", "product": "N#Cc1c[c]c2nc(F)[nH]c2c1 + [H]", "bond_dissociation_enthalpy_kj_per_mol": 483}
{"substituent": "nitro", "molecule": "O=[N+]([O-])c1ccc2nc(F)[nH]c2c1", "product": "O=[N+]([O-])c1c[c]c2nc(F)[nH]c2c1 + [H]", "bond_dissociation_enthalpy_kj_per_mol": 484}